**Bond lengths and angles of C=Cc1cnccc1CO (computed, gas phase, atoms numbered as in the SMILES, hydrogens last)**

| bond | length (Å) |
| --- | --- |
| C1=C2 | 1.336 |
| C2-C3 | 1.471 |
| C3:C4 | 1.397 |
| C4:N5 | 1.334 |
| N5:C6 | 1.334 |
| C6:C7 | 1.389 |
| C7:C8 | 1.389 |
| C8-C9 | 1.504 |
| C9-O10 | 1.422 |
| C8:C3 | 1.402 |
| C1-H11 | 1.082 |
| C1-H12 | 1.080 |
| C2-H13 | 1.082 |
| C4-H14 | 1.083 |
| C6-H15 | 1.082 |
| C7-H16 | 1.082 |
| C9-H17 | 1.088 |
| C9-H18 | 1.093 |
| O10-H19 | 0.959 |

| angle | value (degrees) |
| --- | --- |
| C1-C2-C3 | 124.1 |
| C2-C3-C4 | 121.1 |
| C2-C3-C8 | 121.5 |
| C4-C3-C8 | 117.4 |
| C3-C4-N5 | 124.8 |
| C4-N5-C6 | 116.9 |
| N5-C6-C7 | 123.2 |
| C6-C7-C8 | 119.6 |
| C7-C8-C9 | 120.4 |
| C7-C8-C3 | 118.1 |
| C9-C8-C3 | 121.5 |
| C8-C9-O10 | 112.5 |